Electron affinities of radicals, calculated (isolated molecules, 298.15 K, machine-learned potential, ±0.5 kcal/mol)

radical,anion,electron affinity (kcal/mol)
CC1(C([O])=O)CCSC1,CC1(C(=O)[O-])CCSC1,84.8